Electron affinities of radicals (calculated, gas phase, 298.15 K, machine-learned potential, ±0.5 kcal/mol)

radical: anion | electron affinity (kcal/mol)
[NH]c1nc(O)ns1: [NH-]c1nc(O)ns1 | 63.7
Nc1nc([O])ns1: Nc1nc([O-])ns1 | 60.6
COC(=O)[CH]C(O)CC1CC1: COC(=O)[CH-]C(O)CC1CC1 | 46.8
COC(=O)CC([O])CC1CC1: COC(=O)CC([O-])CC1CC1 | 52.4